Bond lengths and angles (calculated, gas phase, atoms numbered as in the SMILES, hydrogens last):

CCO[C@@H]1C[C@@](Cc2cncnc2)(NC)C[C@@H]1[Si](C)(C)C

bond	length (Å)
C1-C2	1.510
C2-O3	1.414
O3-C4	1.425
C4-C5	1.527
C5-C6	1.552
C6-C7	1.541
C7-C8	1.499
C8:C9	1.394
C9:N10	1.334
N10:C11	1.332
C11:N12	1.332
N12:C13	1.334
C6-N14	1.467
N14-C15	1.455
C6-C16	1.552
C16-C17	1.537
C17-Si18	1.887
Si18-C19	1.867
Si18-C20	1.870
Si18-C21	1.872
C17-C4	1.527
C13:C8	1.392

angle	value (degrees)
C1-C2-O3	108.1
C2-O3-C4	113.5
O3-C4-C5	111.7
O3-C4-C17	107.3
C5-C4-C17	103.6
C4-C5-C6	106.1
C5-C6-C7	111.6
C5-C6-N14	114.2
C5-C6-C16	104.4
C7-C6-N14	107.5
C7-C6-C16	108.2
N14-C6-C16	110.9
C6-C7-C8	115.2
C7-C8-C9	122.7

CCO[C@@H]1C[C@@](Cc2cncnc2)(NC)C[C@H]1[Si](C)(C)C

bond	length (Å)
C1-C2	1.509
C2-O3	1.414
O3-C4	1.424
C4-C5	1.522
C5-C6	1.531
C6-C7	1.551
C7-C8	1.499
C8:C9	1.391
C9:N10	1.336
N10:C11	1.331
C11:N12	1.333
N12:C13	1.334
C6-N14	1.460
N14-C15	1.454
C6-C16	1.536
C16-C17	1.549
C17-Si18	1.881
Si18-C19	1.870
Si18-C20	1.869
Si18-C21	1.871
C17-C4	1.554
C13:C8	1.395

angle	value (degrees)
C1-C2-O3	108.1
C2-O3-C4	113.1
O3-C4-C5	108.7
O3-C4-C17	112.8
C5-C4-C17	104.8
C4-C5-C6	106.2
C5-C6-C7	112.0
C5-C6-N14	109.1
C5-C6-C16	101.4
C7-C6-N14	113.6
C7-C6-C16	109.2
N14-C6-C16	110.9
C6-C7-C8	113.9
C7-C8-C9	122.6

CCO[C@@H]1C[C@](Cl)(/C=N/O)CC[C@@H]1NC(C)=O

bond	length (Å)
C1-C2	1.509
C2-O3	1.420
O3-C4	1.417
C4-C5	1.521
C5-C6	1.519
C6-Cl7	1.823
C6-C8	1.496
C8=N9	1.271
N9-O10	1.398
C6-C11	1.527
C11-C12	1.520
C12-C13	1.528
C13-N14	1.454
N14-C15	1.362
C15-C16	1.509
C15=O17	1.219
C13-C4	1.531

angle	value (degrees)
C1-C2-O3	107.9
C2-O3-C4	113.9
O3-C4-C5	105.4
O3-C4-C13	112.1
C5-C4-C13	112.5
C4-C5-C6	113.0
C5-C6-Cl7	108.9
C5-C6-C8	113.3
C5-C6-C11	111.0
Cl7-C6-C8	104.7
Cl7-C6-C11	108.5
C8-C6-C11	110.1
C6-C8-N9	120.2
C8-N9-O10	110.6